**Computed bond lengths and angles (isolated molecules, atoms numbered as in the SMILES, hydrogens last)**

**CC(C)(C)c1ccc([N+](=O)[O-])o1**

bond,length (Å)
C1-C2,1.525
C2-C3,1.532
C2-C4,1.532
C2-C5,1.495
C5:C6,1.364
C6:C7,1.426
C7:C8,1.355
C8-N9,1.428
N9=O10,1.226
N9-O11,1.221
C8:O12,1.344
O12:C5,1.365
C1-H13,1.089
C1-H14,1.090
C1-H15,1.090
C3-H16,1.090
C3-H17,1.090
C3-H18,1.089
C4-H19,1.090
C4-H20,1.090
C4-H21,1.089
C6-H22,1.075
C7-H23,1.074

angle,value (degrees)
C1-C2-C3,109.9
C1-C2-C4,109.9
C1-C2-C5,108.9
C3-C2-C4,109.6
C3-C2-C5,109.3
C4-C2-C5,109.3
C2-C5-C6,134.0
C2-C5-O12,116.2
C6-C5-O12,109.8
C5-C6-C7,106.9
C6-C7-C8,104.6
C7-C8-N9,130.4
C7-C8-O12,112.5
N9-C8-O12,117.1

**CC(C)c1ccc(C#N)o1**

bond,length (Å)
C1-C2,1.528
C2-C3,1.529
C2-C4,1.489
C4:C5,1.361
C5:C6,1.426
C6:C7,1.359
C7-C8,1.417
C8#N9,1.159
C7:O10,1.363
O10:C4,1.361
C1-H11,1.089
C1-H12,1.089
C1-H13,1.089
C2-H14,1.092
C3-H15,1.089
C3-H16,1.089
C3-H17,1.089
C5-H18,1.075
C6-H19,1.075

angle,value (degrees)
C1-C2-C3,111.0
C1-C2-C4,111.0
C3-C2-C4,111.0
C2-C4-C5,133.4
C2-C4-O10,116.6
C5-C4-O10,110.1
C4-C5-C6,106.8
C5-C6-C7,105.7
C6-C7-C8,131.7
C6-C7-O10,110.8
C8-C7-O10,117.5
C7-C8-N9,178.8
C7-O10-C4,106.7

**CC(C)c1ccc(C(=O)O)o1**

bond,length (Å)
C1-C2,1.529
C2-C3,1.529
C2-C4,1.489
C4:C5,1.363
C5:C6,1.424
C6:C7,1.361
C7-C8,1.459
C8=O9,1.203
C8-O10,1.352
C7:O11,1.360
O11:C4,1.356
C1-H12,1.089
C1-H13,1.089
C1-H14,1.089
C2-H15,1.092
C3-H16,1.089
C3-H17,1.089
C3-H18,1.089
C5-H19,1.076
C6-H20,1.075
O10-H21,0.965

angle,value (degrees)
C1-C2-C3,110.8
C1-C2-C4,111.0
C3-C2-C4,110.9
C2-C4-C5,133.1
C2-C4-O11,116.7
C5-C4-O11,110.2
C4-C5-C6,106.4
C5-C6-C7,105.9
C6-C7-C8,132.6
C6-C7-O11,110.5
C8-C7-O11,116.9
C7-C8-O9,125.7
C7-C8-O10,111.0
O9-C8-O10,123.3

**CC(C)c1ccc(C=O)o1**

bond,length (Å)
C1-C2,1.528
C2-C3,1.528
C2-C4,1.489
C4:C5,1.364
C5:C6,1.422
C6:C7,1.363
C7-C8,1.453
C8=O9,1.213
C7:O10,1.368
O10:C4,1.356
C1-H11,1.089
C1-H12,1.089
C1-H13,1.090
C2-H14,1.092
C3-H15,1.090
C3-H16,1.089
C3-H17,1.089
C5-H18,1.076
C6-H19,1.075
C8-H20,1.102

angle,value (degrees)
C1-C2-C3,110.9
C1-C2-C4,111.0
C3-C2-C4,111.1
C2-C4-C5,133.0
C2-C4-O10,117.0
C5-C4-O10,110.0
C4-C5-C6,106.7
C5-C6-C7,106.1
C6-C7-C8,133.1
C6-C7-O10,110.1
C8-C7-O10,116.8
C7-C8-O9,123.4
C7-O10-C4,107.1